Enthalpies of homolysis (computed, gas phase, 298.15 K, from a machine-learned potential, ±2 kJ/mol)

C=C(C)CC(N)OC(C)=O:

bond: radicals formed | enthalpy of homolysis (kJ/mol)
C-C: [CH2]C(=C)C + CC(=O)O[CH]N | 317.6
C-O: C=C(C)C[CH]N + CC([O])=O | 367.6
C-H: [CH2]C(=C)CC(N)OC(C)=O + hydrogen atom, [H] | 368.1
C-H: C=C(C)[CH]C(N)OC(C)=O + hydrogen atom, [H] | 370.2
C-N: C=C(C)C[CH]OC(C)=O + amino radical, [NH2] | 383.4
C-C: C=C(C)CC(N)O[C]=O + methyl radical, [CH3] | 389.2
C-H: C=C(C)C[C](N)OC(C)=O + hydrogen atom, [H] | 396.3
C-H: [CH2]C(=O)OC(N)CC(=C)C + hydrogen atom, [H] | 412.0
C-C: C=[C]C + [CH2]C(N)OC(C)=O | 414.1
C-C: C=[C]CC(N)OC(C)=O + methyl radical, [CH3] | 417.2
C-O: C=C(C)CC(N)[O] + acetyl radical, C[C]=O | 417.3
N-H: C=C(C)CC([NH])OC(C)=O + hydrogen atom, [H] | 431.8
C-H: [CH]=C(C)CC(N)OC(C)=O + hydrogen atom, [H] | 468.9

FC(F)(F)Oc1cnc[nH]1:

C-O: F[C](F)F + [O]c1cnc[nH]1 | 268.6
N-H: FC(F)(F)OC1=CN=C[N]1 + hydrogen atom, [H] | 369.3
C-O: [O]C(F)(F)F + [c]1cnc[nH]1 | 476.5
C-H: FC(F)(F)Oc1cn[c][nH]1 + hydrogen atom, [H] | 487.9
C-H: FC(F)(F)Oc1[c]nc[nH]1 + hydrogen atom, [H] | 496.8
C-F: fluorine atom, [F] + F[C](F)Oc1cnc[nH]1 | 536.7

CC(=O)NCC(C#N)C(=O)NCC=O:

C-C: [CH2]NC(C)=O + N#C[CH]C(=O)NCC=O | 315.8
C-C: [CH2]NC(=O)C(C#N)CNC(C)=O + formyl radical, [CH]=O | 323.7
C-C: CC(=O)NC[CH]C#N + O=[C]NCC=O | 341.5
C-H: CC(=O)NCC(C#N)C(=O)N[CH]C=O + hydrogen atom, [H] | 343.5
C-H: CC(=O)NC[C](C#N)C(=O)NCC=O + hydrogen atom, [H] | 369.5
C-H: CC(=O)NCC(C#N)C(=O)NC[C]=O + hydrogen atom, [H] | 377.8
C-C: methyl radical, [CH3] + N#CC(CN[C]=O)C(=O)NCC=O | 378.8
C-N: CC(=O)NCC(C#N)C([NH])=O + [CH2]C=O | 381.1
C-H: CC(=O)N[CH]C(C#N)C(=O)NCC=O + hydrogen atom, [H] | 406.3
C-N: acetyl radical, C[C]=O + N#CC(C[NH])C(=O)NCC=O | 409.9
C-N: CC([NH])=O + [CH2]C(C#N)C(=O)NCC=O | 412.9
C-H: [CH2]C(=O)NCC(C#N)C(=O)NCC=O + hydrogen atom, [H] | 415.6
C-N: CC(=O)NCC([C]=O)C#N + [NH]CC=O | 424.4
N-H: CC(=O)[N]CC(C#N)C(=O)NCC=O + hydrogen atom, [H] | 459.7
N-H: CC(=O)NCC(C#N)C(=O)[N]CC=O + hydrogen atom, [H] | 461.9
C-C: CC(=O)NC[CH]C(=O)NCC=O + [C]#N | 468.3

CC(=O)NCC(=O)OCBr:

C-Br: [CH2]OC(=O)CNC(C)=O + bromine atom, [Br] | 284.1
C-H: CC(=O)N[CH]C(=O)OCBr + hydrogen atom, [H] | 348.6
C-C: [CH2]NC(C)=O + O=[C]OCBr | 368.3
C-O: CC(=O)NCC([O])=O + [CH2]Br | 369.5
C-C: methyl radical, [CH3] + O=[C]NCC(=O)OCBr | 374.5
C-N: CC([NH])=O + [CH2]C(=O)OCBr | 382.4
C-N: acetyl radical, C[C]=O + [NH]CC(=O)OCBr | 404.7
C-O: CC(=O)NC[C]=O + [O]CBr | 407.8
C-H: [CH2]C(=O)NCC(=O)OCBr + hydrogen atom, [H] | 412.4
C-H: CC(=O)NCC(=O)O[CH]Br + hydrogen atom, [H] | 418.1
N-H: CC(=O)[N]CC(=O)OCBr + hydrogen atom, [H] | 455.0

FC(F)c1ccc([SiH3])s1:

Si-H: FC(F)c1ccc([SiH2])s1 + hydrogen atom, [H] | 378.1
C-H: F[C](F)c1ccc([SiH3])s1 + hydrogen atom, [H] | 385.5
C-F: fluorine atom, [F] + F[CH]c1ccc([SiH3])s1 | 439.3
C-Si: FC(F)c1cc[c]s1 + [SiH3] | 443.4
C-C: F[CH]F + [SiH3]c1cc[c]s1 | 456.6
C-H: FC(F)c1c[c]c([SiH3])s1 + hydrogen atom, [H] | 481.7
C-H: FC(F)c1[c]cc([SiH3])s1 + hydrogen atom, [H] | 484.7

NC(=O)N1CC(Br)CC1=O:

C-Br: NC(=O)N1C[CH]CC1=O + bromine atom, [Br] | 283.0
C-H: NC(=O)N1[CH]C(Br)CC1=O + hydrogen atom, [H] | 382.3
C-H: NC(=O)N1CC(Br)[CH]C1=O + hydrogen atom, [H] | 391.9
C-H: NC(=O)N1C[C](Br)CC1=O + hydrogen atom, [H] | 406.8
C-N: N[C]=O + O=C1CC(Br)C[N]1 | 434.1
C-N: amino radical, [NH2] + O=[C]N1CC(Br)CC1=O | 443.8
N-H: [NH]C(=O)N1CC(Br)CC1=O + hydrogen atom, [H] | 486.2

CC(C)(C)c1cc(Br)n[nH]1:

C-C: methyl radical, [CH3] + C[C](C)c1cc(Br)n[nH]1 | 318.3
C-Br: CC(C)(C)c1c[c]n[nH]1 + bromine atom, [Br] | 355.3
N-H: CC(C)(C)C1=CC(Br)=N[N]1 + hydrogen atom, [H] | 426.7
C-H: [CH2]C(C)(C)c1cc(Br)n[nH]1 + hydrogen atom, [H] | 427.0
C-C: tert-butyl radical, C[C](C)C + Brc1c[c][nH]n1 | 451.9
C-H: CC(C)(C)c1[c]c(Br)n[nH]1 + hydrogen atom, [H] | 508.1

CC(=O)OCCCCl:

C-Cl: [CH2]CCOC(C)=O + chlorine atom, [Cl] | 356.9
C-C: [CH2]OC(C)=O + [CH2]CCl | 374.4
C-O: CC([O])=O + [CH2]CCCl | 374.7
C-C: [CH2]COC(C)=O + [CH2]Cl | 375.9
C-C: methyl radical, [CH3] + O=[C]OCCCCl | 394.5
C-H: CC(=O)OCC[CH]Cl + hydrogen atom, [H] | 410.0
C-H: [CH2]C(=O)OCCCCl + hydrogen atom, [H] | 411.8
C-H: CC(=O)O[CH]CCCl + hydrogen atom, [H] | 411.9
C-H: CC(=O)OC[CH]CCl + hydrogen atom, [H] | 417.1
C-O: acetyl radical, C[C]=O + [O]CCCCl | 417.2